A molecule relaxed and distorted, computed positions (Å). Atoms in the order of the SMILES, hydrogens last

**CC(C)C[C@H](Cl)CF**

3547 meV higher:
atom x y z
C1 -1.728 -1.765 0.198
C2 -0.320 -1.108 -0.259
C3 -0.121 -0.715 -1.702
C4 -0.131 0.204 0.584
C5 1.151 1.002 0.417
Cl6 2.493 -0.168 0.500
C7 1.365 2.065 1.210
F8 0.349 3.050 0.807
H9 -2.465 -1.131 -0.067
H10 -1.632 -2.001 1.288
H11 -1.789 -2.508 -0.535
H12 0.270 -1.888 -0.106
H13 0.693 -0.432 -2.137
H14 -1.079 0.059 -2.209
H15 -0.622 -1.603 -2.397
H16 -0.995 0.802 0.508
H17 -0.184 -0.145 1.577
H18 1.315 1.204 -0.655
H19 1.058 1.940 2.289
H20 2.340 2.524 1.054

Relaxed:
atom x y z
C1 -1.700 -1.673 0.068
C2 -0.356 -1.055 -0.298
C3 -0.297 -0.751 -1.790
C4 -0.131 0.194 0.549
C5 1.181 0.917 0.324
Cl6 2.574 -0.133 0.744
C7 1.318 2.156 1.184
F8 0.331 3.059 0.820
H9 -2.514 -0.980 -0.152
H10 -1.746 -1.919 1.129
H11 -1.876 -2.588 -0.498
H12 0.431 -1.774 -0.059
H13 0.691 -0.414 -2.101
H14 -1.020 0.023 -2.053
H15 -0.536 -1.642 -2.371
H16 -0.928 0.916 0.342
H17 -0.201 -0.065 1.610
H18 1.315 1.189 -0.719
H19 1.183 1.909 2.237
H20 2.285 2.631 1.035